**Enthalpies of isomers (calculated, isolated molecules, 298.15 K)**

C16H21N3O2 (±0.04 eV)

isomer: enthalpy above the lowest of these (eV)
Cc1cc2c(cc1CNc1ccno1)COC[C@@H]2N(C)C: 2.380
N[C@@H]1CCCCc2[nH]c(C(=O)COCc3ccc[nH]3)cc21: 0.652
CC(=O)N[C@@H](CO)c1cccnc1C#C[C@H]1CCCNC1: 1.493
C=Cc1ccc([C@@H](N)C[C@@H]2CN[C@@H]3N[C@H]23)c(C(=O)O)c1C: 1.333
N#Cc1ccnc(CO[C@@]23CCCC[C@@H]2NCC3)c1CO: 0.974
O=C(N[C@@H]1N[C@@H]2[C@H]3CNCC[C@@H]3C[C@@H]2O1)c1ccccc1: 0.000

C14H24N2OS (±0.03 eV)

C1C[C@@H]2C[C@@H]2[C@H](NC[C@H]2C[C@@H]3CNCS[C@@H]3O2)C1: 1.480
CS[C@@H]1C[C@@H]2CCC[C@H]3CC[C@@H]3[C@@H]2N[C@@H]1C(N)=O: 0.000
CC(=O)N[C@@H]1CCN[C@@H](S[C@]23CC[C@H]2CC3)CC1: 1.272
C1CO[C@@H]2CC[C@@H](S[C@H]3C[C@@H]4CNN[C@@H]43)C[C@H]2C1: 1.594
C[C@@H]1[C@@H](/C=N/O)CC[C@H]2CCN[C@@]23CCCS[C@@H]13: 1.556

C13H21NO2 (±0.011 eV)

O=C(O[C@@H]1C[C@H]2CNCC[C@@H]21)C1CCCC1: 0.382
O=C(O[C@@H]1C[C@@H]2CNCC[C@H]21)C1CCCC1: 0.312
O=C(O[C@@H]1C[C@@H]2CNCC[C@@H]21)C1CCCC1: 0.000
O=C(O[C@@H]1C[C@H]2CNCC[C@H]21)C1CCCC1: 0.028

C11H17NO (±0.01 eV)

C#CC[C@H]1CC[C@H](NC(C)=O)CC1: 0.000
C#CC[C@H]1CC[C@@H](NC(C)=O)CC1: 0.069